Computed bond lengths and angles (gas phase, atoms numbered as in the SMILES, hydrogens last)

CO[C@@](O)(C#N)c1nncc([C@@H](O)c2nnns2)c1N:

bond     length (Å)
C1-O2    1.426
O2-C3    1.404
C3-O4    1.377
C3-C5    1.492
C5#N6    1.156
C3-C7    1.533
C7:N8    1.318
N8:N9    1.328
N9:C10   1.331
C10:C11  1.391
C11-C12  1.508
C12-O13  1.411
C12-C14  1.507
C14:N15  1.308
N15:N16  1.360
N16:N17  1.274
N17:S18  1.682
C11:C19  1.397
C19-N20  1.360
C19:C7   1.414
S18:C14  1.694
C1-H21   1.092
C1-H22   1.087
C1-H23   1.084
O4-H24   0.976
C10-H25  1.079
C12-H26  1.095
O13-H27  0.960
N20-H28  1.006
N20-H29  1.011

angle       value (degrees)
C1-O2-C3    113.5
O2-C3-O4    111.9
O2-C3-C5    103.9
O2-C3-C7    111.7
O4-C3-C5    110.2
O4-C3-C7    110.5
C5-C3-C7    108.3
C3-C5-N6    177.0
C3-C7-N8    113.9
C3-C7-C19   122.1
N8-C7-C19   123.9
C7-N8-N9    122.0
N8-N9-C10   117.0
N9-C10-C11  124.8

CO[C@@](O)(C#N)c1nncc([C@H](O)c2nnns2)c1N:

bond     length (Å)
C1-O2    1.430
O2-C3    1.401
C3-O4    1.376
C3-C5    1.500
C5#N6    1.156
C3-C7    1.527
C7:N8    1.317
N8:N9    1.328
N9:C10   1.331
C10:C11  1.391
C11-C12  1.515
C12-O13  1.410
C12-C14  1.499
C14:N15  1.308
N15:N16  1.359
N16:N17  1.275
N17:S18  1.680
C11:C19  1.398
C19-N20  1.359
C19:C7   1.414
S18:C14  1.691
C1-H21   1.087
C1-H22   1.084
C1-H23   1.091
O4-H24   0.976
C10-H25  1.081
C12-H26  1.096
O13-H27  0.961
N20-H28  1.012
N20-H29  1.008

angle       value (degrees)
C1-O2-C3    113.7
O2-C3-O4    112.8
O2-C3-C5    108.7
O2-C3-C7    106.5
O4-C3-C5    108.4
O4-C3-C7    111.1
C5-C3-C7    109.4
C3-C5-N6    177.7
C3-C7-N8    113.2
C3-C7-C19   123.0
N8-C7-C19   123.8
C7-N8-N9    122.1
N8-N9-C10   116.8
N9-C10-C11  125.0

Cc1ncn(C[C@@H](CCc2ncns2)c2csnn2)n1:

bond     length (Å)
C1-C2    1.486
C2:N3    1.363
N3:C4    1.319
C4:N5    1.341
N5-C6    1.443
C6-C7    1.533
C7-C8    1.533
C8-C9    1.531
C9-C10   1.494
C10:N11  1.310
N11:C12  1.363
C12:N13  1.315
N13:S14  1.647
C7-C15   1.500
C15:C16  1.370
C16:S17  1.684
S17:N18  1.681
N18:N19  1.286
N5:N20   1.355
N20:C2   1.325
S14:C10  1.711
N19:C15  1.368
C1-H21   1.088
C1-H22   1.088
C1-H23   1.086
C4-H24   1.077
C6-H25   1.089
C6-H26   1.090
C7-H27   1.092
C8-H28   1.092
C8-H29   1.090
C9-H30   1.090
C9-H31   1.091
C12-H32  1.079
C16-H33  1.077

angle      value (degrees)
C1-C2-N3   123.2
C1-C2-N20  122.5
N3-C2-N20  114.4
C2-N3-C4   102.8
N3-C4-N5   110.6
C4-N5-C6   129.7
C4-N5-N20  109.5
C6-N5-N20  120.3
N5-C6-C7   111.0
C6-C7-C8   109.8
C6-C7-C15  108.6
C8-C7-C15  112.7
C7-C8-C9   113.7
C8-C9-C10  112.5